## Conformers (computed, isolated molecules, atoms numbered as in the SMILES, hydrogens last, ±0.4 kJ/mol)

### CN(C)CC(=O)C[C@@H](O)C(N)=O

| conformer | shape | energy above the lowest (kJ/mol) |
| --- | --- | --- |
| 1 | C1-N2-C4-C5 67°; N2-C4-C5-O6 -130°; C4-C5-C7-C8 26°; C5-C7-C8-O9 -80°; C7-C8-O9-H24 46°; hydrogen bond O9-H···N2 1.80 Å | 0.0 |
| 2 | C1-N2-C4-C5 -69°; N2-C4-C5-O6 142°; C4-C5-C7-C8 172°; C5-C7-C8-O9 63°; C7-C8-O9-H24 -62°; hydrogen bond O9-H···O6 2.06 Å | 0.5 |
| 3 | C1-N2-C4-C5 166°; N2-C4-C5-O6 141°; C4-C5-C7-C8 -168°; C5-C7-C8-O9 157°; C7-C8-O9-H24 119°; hydrogen bond O9-H···O12 1.93 Å; hydrogen bond N11-H···O6 1.99 Å | 0.6 |
| 4 | C1-N2-C4-C5 -169°; N2-C4-C5-O6 -140°; C4-C5-C7-C8 -173°; C5-C7-C8-O9 158°; C7-C8-O9-H24 119°; hydrogen bond O9-H···O12 1.93 Å; hydrogen bond N11-H···O6 1.99 Å | 1.2 |
| 5 | C1-N2-C4-C5 -72°; N2-C4-C5-O6 4°; C4-C5-C7-C8 -143°; C5-C7-C8-O9 -67°; C7-C8-O9-H24 47°; hydrogen bond O9-H···O6 1.97 Å | 3.2 |

### CN(C)CC(=O)C[C@@H](O)CC#N

| conformer | shape | energy above the lowest (kJ/mol) |
| --- | --- | --- |
| 1 | C1-N2-C4-C5 72°; N2-C4-C5-O6 -140°; C4-C5-C7-C8 170°; C5-C7-C8-O9 62°; C7-C8-O9-H24 -63°; hydrogen bond O9-H···O6 2.07 Å | 0.0 |
| 2 | C1-N2-C4-C5 168°; N2-C4-C5-O6 142°; C4-C5-C7-C8 170°; C5-C7-C8-O9 63°; C7-C8-O9-H24 -61°; hydrogen bond O9-H···O6 2.06 Å | 0.1 |
| 3 | C1-N2-C4-C5 159°; N2-C4-C5-O6 100°; C4-C5-C7-C8 93°; C5-C7-C8-O9 -67°; C7-C8-O9-H24 37°; hydrogen bond O9-H···N2 1.82 Å | 3.3 |
| 4 | C1-N2-C4-C5 168°; N2-C4-C5-O6 136°; C4-C5-C7-C8 171°; C5-C7-C8-O9 62°; C7-C8-O9-H24 -59°; hydrogen bond O9-H···O6 2.05 Å | 3.8 |
| 5 | C1-N2-C4-C5 -63°; N2-C4-C5-O6 -6°; C4-C5-C7-C8 168°; C5-C7-C8-O9 63°; C7-C8-O9-H24 -61°; hydrogen bond O9-H···O6 2.04 Å | 6.2 |

### CN(C)CC(=O)C[C@@H](O)CO

| conformer | shape | energy above the lowest (kJ/mol) |
| --- | --- | --- |
| 1 | C1-N2-C4-C5 169°; N2-C4-C5-O6 143°; C4-C5-C7-C8 -51°; C5-C7-C8-O9 79°; C7-C8-O9-H23 -21°; hydrogen bond O9-H···N2 1.83 Å | 0.0 |
| 2 | C1-N2-C4-C5 -81°; N2-C4-C5-O6 107°; C4-C5-C7-C8 126°; C5-C7-C8-O9 -178°; C7-C8-O9-H23 78°; hydrogen bond O11-H···N2 1.98 Å | 1.2 |
| 3 | C1-N2-C4-C5 72°; N2-C4-C5-O6 -149°; C4-C5-C7-C8 58°; C5-C7-C8-O9 -70°; C7-C8-O9-H23 6°; hydrogen bond O9-H···N2 1.85 Å; hydrogen bond O11-H···O9 2.20 Å | 3.9 |
| 4 | C1-N2-C4-C5 -166°; N2-C4-C5-O6 -5°; C4-C5-C7-C8 163°; C5-C7-C8-O9 60°; C7-C8-O9-H23 -55°; hydrogen bond O9-H···O6 1.99 Å | 6.6 |
| 5 | C1-N2-C4-C5 159°; N2-C4-C5-O6 99°; C4-C5-C7-C8 82°; C5-C7-C8-O9 -64°; C7-C8-O9-H23 53°; hydrogen bond O9-H···N2 1.85 Å; hydrogen bond O11-H···O6 2.17 Å | 6.7 |

### CN(C)CC(=O)CC(O)O

| conformer | shape | energy above the lowest (kJ/mol) |
| --- | --- | --- |
| 1 | C1-N2-C4-C5 171°; N2-C4-C5-O6 110°; C4-C5-C7-C8 71°; C5-C7-C8-O9 -71°; C7-C8-O9-H22 57°; hydrogen bond O9-H···N2 1.79 Å | 0.0 |
| 2 | C1-N2-C4-C5 -70°; N2-C4-C5-O6 136°; C4-C5-C7-C8 -121°; C5-C7-C8-O9 59°; C7-C8-O9-H22 -170°; hydrogen bond O10-H···O6 1.97 Å | 3.4 |
| 3 | C1-N2-C4-C5 -75°; N2-C4-C5-O6 156°; C4-C5-C7-C8 -66°; C5-C7-C8-O9 178°; C7-C8-O9-H22 -174°; hydrogen bond O10-H···N2 1.95 Å | 4.5 |
| 4 | C1-N2-C4-C5 -66°; N2-C4-C5-O6 0°; C4-C5-C7-C8 119°; C5-C7-C8-O9 -59°; C7-C8-O9-H22 171°; hydrogen bond O10-H···O6 1.98 Å | 7.0 |

### CN(C)CC(=O)C[C@@H](O)S

| conformer | shape | energy above the lowest (kJ/mol) |
| --- | --- | --- |
| 1 | C1-N2-C4-C5 -72°; N2-C4-C5-O6 104°; C4-C5-C7-C8 75°; C5-C7-C8-O9 -69°; C7-C8-O9-H22 56°; hydrogen bond O9-H···N2 1.80 Å | 0.0 |
| 2 | C1-N2-C4-C5 -73°; N2-C4-C5-O6 106°; C4-C5-C7-C8 77°; C5-C7-C8-O9 -71°; C7-C8-O9-H22 55°; hydrogen bond O9-H···N2 1.81 Å | 3.6 |
| 3 | C1-N2-C4-C5 -72°; N2-C4-C5-O6 138°; C4-C5-C7-C8 -150°; C5-C7-C8-O9 -58°; C7-C8-O9-H22 52°; hydrogen bond O9-H···O6 1.97 Å | 7.5 |
| 4 | C1-N2-C4-C5 166°; N2-C4-C5-O6 2°; C4-C5-C7-C8 -133°; C5-C7-C8-O9 -61°; C7-C8-O9-H22 45°; hydrogen bond O9-H···O6 1.96 Å | 11.9 |
| 5 | C1-N2-C4-C5 63°; N2-C4-C5-O6 8°; C4-C5-C7-C8 -161°; C5-C7-C8-O9 -62°; C7-C8-O9-H22 57°; hydrogen bond O9-H···O6 2.05 Å | 12.5 |

### COC(=O)[C@@H](O)CC(=O)CC(N)=O

| conformer | shape | energy above the lowest (kJ/mol) |
| --- | --- | --- |
| 1 | C1-O2-C3-O4 0°; O2-C3-C5-O6 -169°; C3-C5-O6-H18 -12°; C3-C5-C7-C8 74°; C5-C7-C8-O9 62°; hydrogen bond O6-H···O4 2.07 Å; hydrogen bond N12-H···O9 2.04 Å | 0.0 |
| 2 | C1-O2-C3-O4 1°; O2-C3-C5-O6 16°; C3-C5-O6-H18 54°; C3-C5-C7-C8 -60°; C5-C7-C8-O9 -9°; hydrogen bond O6-H···O9 2.23 Å; hydrogen bond N12-H···O9 2.01 Å | 6.7 |
| 3 | C1-O2-C3-O4 1°; O2-C3-C5-O6 47°; C3-C5-O6-H18 -52°; C3-C5-C7-C8 67°; C5-C7-C8-O9 36°; hydrogen bond N12-H···O9 1.97 Å | 10.0 |
| 4 | C1-O2-C3-O4 0°; O2-C3-C5-O6 57°; C3-C5-O6-H18 -59°; C3-C5-C7-C8 68°; C5-C7-C8-O9 12°; hydrogen bond N12-H···O4 2.00 Å | 10.4 |
| 5 | C1-O2-C3-O4 1°; O2-C3-C5-O6 51°; C3-C5-O6-H18 -53°; C3-C5-C7-C8 70°; C5-C7-C8-O9 14°; hydrogen bond N12-H···O9 2.15 Å | 13.8 |